Electron affinities of radicals (calculated, isolated molecules, 298.15 K, from a machine-learned potential, ±0.5 kcal/mol)

| radical | anion | electron affinity (kcal/mol) |
| --- | --- | --- |
| O=C(O)[C](O)CS | O=C(O)[C-](O)CS | 36.6 |
| O=C(O)[CH]C(O)CS | O=C(O)[CH-]C(O)CS | 53.2 |
| O=C(O)[CH]CC(O)CO | O=C(O)[CH-]CC(O)CO | 54.6 |
| O=C(O)[CH]C(O)O | O=C(O)[CH-]C(O)O | 54.7 |
| [O]C(CO)CCC(=O)O | O=C(O)CCC([O-])CO | 61.2 |
| O=C[CH]C(O)C(F)F | O=C[CH-]C(O)C(F)F | 62.1 |
| O=C[CH]C(O)C(F)(F)F | O=C[CH-]C(O)C(F)(F)F | 64.6 |
| [O]C(CC=O)C(F)F | O=CCC([O-])C(F)F | 67.6 |
| O=C(O)C(O)C[S] | O=C(O)C(O)C[S-] | 69.0 |
| O=C(O)CC(O)C[S] | O=C(O)CC(O)C[S-] | 69.3 |
| [O]C(CC=O)C(F)(F)F | O=CCC([O-])C(F)(F)F | 71.7 |
| [O]C(=O)CC(O)CS | O=C([O-])CC(O)CS | 92.2 |
| [O]C(=O)CCC(O)CO | O=C([O-])CCC(O)CO | 94.4 |
| [O]C(=O)CC(O)O | O=C([O-])CC(O)O | 94.9 |
| [O]C(=O)C(O)CS | O=C([O-])C(O)CS | 97.0 |